## Isomers, calculated (gas phase, 298.15 K)

### C13H16O2 (±3 kJ/mol)

isomer: ΔH relative to the lowest isomer listed (kJ/mol)
- C=CC[C@@H](CCc1ccccc1)C(=O)O: 0.0
- CC(=O)CC[C@@H](CC=O)c1ccccc1: 24.9
- C=CCC[C@@H](CC=O)Oc1ccccc1: 128.4
- COc1ccc([C@@H](C=O)CC2CC2)cc1: 160.5
- COc1ccc(C[C@@H](C=O)C2CC2)cc1: 160.7

### C7H11PS (±1.7 kJ/mol)

- Cc1ccc(P(C)C)s1: 0.0
- CC[P@@H]Cc1cccs1: 43.0

### C4H8FN (±0.7 kJ/mol)

- CN(C)/C=C/F: 0.0
- CN(C)/C=C\F: 1.9

### C8H17NOS (±0.9 kJ/mol)

- CO[C@@H]1[C@@H](C)NCC[C@H]1SC: 0.0
- CO[C@@H]1[C@@H](SC)CCN[C@@H]1C: 5.3
- CO[C@H]1[C@@H](SC)CCN[C@@H]1C: 8.2
- CO[C@@H]1[C@H](C)NCC[C@@H]1SC: 11.4

### C15H14BrClN4O (±1.3 kJ/mol)

- O=C(N[C@@]1(Br)C[C@@H]2N[C@@H]2C1)c1c(CCl)ccc2ccnnc12: 0.0
- O=C(N[C@]1(Br)C[C@@H]2N[C@@H]2C1)c1c(CCl)ccc2ccnnc12: 2.5

### C7H14OS (±1.7 kJ/mol)

- CC[C@@H]1CCC[C@@H](O)S1: 0.0
- C[C@@H]1CC[C@H](S)[C@H]1CO: 22.3
- CCS[C@@H]1CCC[C@@H]1O: 22.4
- OCC[C@@H]1CCCSC1: 23.2
- CS[C@@]1(C)CCCCO1: 43.3
- CC(C)(C)[C@@]1(O)CCS1: 44.8
- CO[C@@]1(C)CCCSC1: 45.6
- OC1CCCSCCC1: 47.5
- CC(C)[C@@H]1CCOCS1: 50.5
- CS[C@@H]1CCCCOC1: 73.9
- CO[C@@H]1CCCSCC1: 77.6
- CS[C@H]1C[C@@H](CCO)C1: 116.2